Conformers, computed (gas phase, atoms numbered as in the SMILES, hydrogens last, machine-learned potential, ±0.1 kcal/mol)

CO[C@H]1NCC[C@@]1(Oc1nnno1)C(F)(F)F

| conformer | shape | ΔE (kcal/mol) |
| --- | --- | --- |
| 1 | C1-O2-C3-N4 68°; C6-C7-O8-C9 -60°; C7-O8-C9-N10 -4°; C6-C7-C14-F15 53° | 0.00 |
| 2 | C1-O2-C3-N4 69°; C6-C7-O8-C9 45°; C7-O8-C9-N10 -7°; C6-C7-C14-F15 41° | 0.03 |
| 3 | C1-O2-C3-N4 72°; C6-C7-O8-C9 -165°; C7-O8-C9-N10 13°; C6-C7-C14-F15 164° | 0.86 |
| 4 | C1-O2-C3-N4 74°; C6-C7-O8-C9 -53°; C7-O8-C9-N10 -1°; C6-C7-C14-F15 -175° | 1.74 |
| 5 | C1-O2-C3-N4 154°; C6-C7-O8-C9 -53°; C7-O8-C9-N10 -1°; C6-C7-C14-F15 63° | 2.58 |

CCO[C@]1(C#CSC)C[C@@H]2CCCC[C@@H]2CN1[Si](C)(C)C

| conformer | shape | ΔE (kcal/mol) |
| --- | --- | --- |
| 1 | C1-C2-O3-C4 176°; C2-O3-C4-C5 -62°; C16-N17-Si18-C19 -24° | 0.00 |
| 2 | C1-C2-O3-C4 -103°; C2-O3-C4-C5 -63°; C16-N17-Si18-C19 -141° | 1.22 |
| 3 | C1-C2-O3-C4 112°; C2-O3-C4-C5 -58°; C16-N17-Si18-C19 -24° | 1.75 |
| 4 | C1-C2-O3-C4 -171°; C2-O3-C4-C5 59°; C16-N17-Si18-C19 -174° | 1.91 |
| 5 | C1-C2-O3-C4 -179°; C2-O3-C4-C5 -61°; C16-N17-Si18-C19 -174° | 1.97 |

CC(=O)ON1CC[C@H]([N+](=O)[O-])CC1=O

| conformer | shape | ΔE (kcal/mol) |
| --- | --- | --- |
| 1 | C1-C2-O4-N5 -170°; C2-O4-N5-C6 -83°; C7-C8-N9-O10 -61° | 0.00 |
| 2 | C1-C2-O4-N5 -170°; C2-O4-N5-C6 -129°; C7-C8-N9-O10 -96° | 0.87 |
| 3 | C1-C2-O4-N5 171°; C2-O4-N5-C6 84°; C7-C8-N9-O10 31° | 1.24 |
| 4 | C1-C2-O4-N5 171°; C2-O4-N5-C6 118°; C7-C8-N9-O10 115° | 1.76 |
| 5 | C1-C2-O4-N5 -174°; C2-O4-N5-C6 -133°; C7-C8-N9-O10 -61° | 4.91 |

CN(C)c1ccc(NS(=O)(=O)[C@H]2C[C@H]3C[C@]3(/C=N\O)[C@@H](Br)N2)cc1

| conformer | shape | ΔE (kcal/mol) |
| --- | --- | --- |
| 1 | C1-N2-C4-C5 18°; C6-C7-N8-S9 -70°; C7-N8-S9-O10 59°; N8-S9-C12-C13 167°; C15-C16-C17-N18 28°; S9 on C12 equatorial; C15 on C14 equatorial; C15 on C16 equatorial; C17 on C16 axial; Br21 on C20 equatorial | 0.00 |
| 2 | C1-N2-C4-C5 19°; C6-C7-N8-S9 -113°; C7-N8-S9-O10 -180°; N8-S9-C12-C13 170°; C15-C16-C17-N18 -58° | 2.82 |
| 3 | C1-N2-C4-C5 -161°; C6-C7-N8-S9 65°; C7-N8-S9-O10 178°; N8-S9-C12-C13 169°; C15-C16-C17-N18 -58° | 2.82 |
| 4 | C1-N2-C4-C5 -164°; C6-C7-N8-S9 -118°; C7-N8-S9-O10 179°; N8-S9-C12-C13 170°; C15-C16-C17-N18 -59° | 3.17 |
| 5 | C1-N2-C4-C5 -163°; C6-C7-N8-S9 -129°; C7-N8-S9-O10 169°; N8-S9-C12-C13 -99°; C15-C16-C17-N18 -63°; S9 on C12 equatorial; C15 on C14 equatorial; C15 on C16 equatorial; C17 on C16 axial; Br21 on C20 equatorial | 3.60 |

CN(C)c1ccc(NS(=O)(=O)[C@H]2C[C@H]3C[C@@]3(/C=N\O)[C@H](Br)N2)cc1

| conformer | shape | ΔE (kcal/mol) |
| --- | --- | --- |
| 1 | C1-N2-C4-C5 165°; C6-C7-N8-S9 99°; C7-N8-S9-O10 25°; N8-S9-C12-C13 -180°; C15-C16-C17-N18 77° | 0.00 |
| 2 | C1-N2-C4-C5 165°; C6-C7-N8-S9 93°; C7-N8-S9-O10 144°; N8-S9-C12-C13 -56°; C15-C16-C17-N18 76° | 0.81 |
| 3 | C1-N2-C4-C5 18°; C6-C7-N8-S9 -70°; C7-N8-S9-O10 54°; N8-S9-C12-C13 169°; C15-C16-C17-N18 -115° | 3.65 |
| 4 | C1-N2-C4-C5 -163°; C6-C7-N8-S9 68°; C7-N8-S9-O10 -178°; N8-S9-C12-C13 169°; C15-C16-C17-N18 78° | 3.96 |
| 5 | C1-N2-C4-C5 -17°; C6-C7-N8-S9 69°; C7-N8-S9-O10 -41°; N8-S9-C12-C13 171°; C15-C16-C17-N18 79° | 3.97 |

CC(=O)O[C@@H]1C=C[C@H](Oc2ccccc2)C=C1

| conformer | shape | ΔE (kcal/mol) |
| --- | --- | --- |
| 1 | C1-C2-O4-C5 -179°; C2-O4-C5-C6 -80°; C7-C8-O9-C10 78°; C8-O9-C10-C11 180° | 0.00 |
| 2 | C1-C2-O4-C5 -178°; C2-O4-C5-C6 -157°; C7-C8-O9-C10 161°; C8-O9-C10-C11 -3° | 0.01 |
| 3 | C1-C2-O4-C5 180°; C2-O4-C5-C6 -157°; C7-C8-O9-C10 80°; C8-O9-C10-C11 -3° | 0.02 |
| 4 | C1-C2-O4-C5 -180°; C2-O4-C5-C6 -80°; C7-C8-O9-C10 162°; C8-O9-C10-C11 -3° | 0.03 |
| 5 | C1-C2-O4-C5 -179°; C2-O4-C5-C6 -158°; C7-C8-O9-C10 -65°; C8-O9-C10-C11 0° | 0.66 |